Computed positions (Å), relaxed positions (Å), forces (eV/Å, ±0.009) and work on the way back, half of force times distance (eV), distorted molecules. Atoms in the order of the SMILES, hydrogens last

NOC(=O)CC(=O)O:

{"atoms": ["N", "O", "C", "O", "C", "C", "O", "O", "H", "H", "H", "H", "H"],
 "positions": [[0.252, 1.839, 2.117], [0.094, 0.553, 1.46], [-0.612, 0.62, 0.287], [-1.114, 1.607, -0.114], [-0.729, -0.734, -0.31], [0.509, -1.106, -1.111], [1.441, -0.36, -1.286], [0.365, -2.2, -1.787], [-0.221, 2.439, 1.508], [1.231, 2.013, 1.949], [-0.808, -1.513, 0.481], [-1.65, -0.77, -0.961], [1.177, -2.39, -2.305]],
 "relaxed_positions": [[0.28, 1.813, 2.105], [0.1, 0.54, 1.454], [-0.613, 0.61, 0.32], [-1.091, 1.621, -0.123], [-0.731, -0.752, -0.303], [0.487, -1.05, -1.141], [1.449, -0.342, -1.254], [0.361, -2.238, -1.758], [-0.237, 2.464, 1.512], [1.263, 2.005, 1.937], [-0.822, -1.524, 0.459], [-1.614, -0.78, -0.937], [1.168, -2.368, -2.272]],
 "forces": [[0.689, -1.618, 0.773], [-0.203, -0.089, -0.45], [0.99, -1.115, 1.865], [-0.732, 1.668, -0.898], [-0.526, -1.603, -0.198], [-0.095, 2.765, -0.547], [0.29, -0.048, 0.642], [0.005, -2.534, -0.874], [-1.108, 1.459, -1.126], [0.389, 0.131, 0.094], [-0.235, 0.601, -0.398], [1.127, -0.055, 0.643], [-0.591, 0.436, 0.475]],
 "work": [[0.026], [0.001], [0.036], [0.007], [0.014], [0.087], [0.011], [0.035], [0.025], [0.005], [0.003], [0.028], [0.015]]}

Sum of the work: 0.294 eV. Energy above the relaxed shape: 0.294 eV

N#Cc1ccc([C@H](N)CCF)cc1:

{"atoms": ["N", "C", "C", "C", "C", "C", "C", "N", "C", "C", "F", "C", "C", "H", "H", "H", "H", "H", "H", "H", "H", "H", "H", "H"],
 "positions": [[-3.877, -0.131, 3.741], [-3.071, -0.041, 2.898], [-2.168, -0.032, 1.765], [-1.606, -1.219, 1.403], [-0.776, -1.237, 0.303], [-0.411, -0.118, -0.303], [0.687, -0.065, -1.445], [0.469, -1.252, -2.326], [2.07, -0.074, -0.893], [2.413, 1.082, 0.019], [2.314, 2.234, -0.701], [-1.028, 1.061, 0.096], [-1.844, 1.151, 1.145], [-1.809, -2.235, 1.854], [-0.249, -2.174, -0.059], [0.656, 0.924, -1.985], [1.168, -1.221, -3.076], [-0.441, -1.262, -2.751], [2.213, -0.991, -0.298], [2.776, -0.213, -1.734], [1.745, 1.064, 0.899], [3.394, 0.984, 0.379], [-0.605, 2.035, -0.371], [-2.272, 2.07, 1.461]],
 "relaxed_positions": [[-3.822, -0.109, 3.778], [-3.082, -0.103, 2.887], [-2.16, -0.097, 1.787], [-1.579, -1.293, 1.36], [-0.683, -1.284, 0.302], [-0.356, -0.09, -0.341], [0.667, -0.068, -1.451], [0.486, -1.236, -2.315], [2.089, -0.123, -0.887], [2.429, 1.034, 0.018], [2.299, 2.233, -0.68], [-0.944, 1.098, 0.092], [-1.842, 1.103, 1.151], [-1.834, -2.217, 1.858], [-0.237, -2.206, -0.044], [0.555, 0.88, -1.986], [1.188, -1.237, -3.044], [-0.416, -1.195, -2.773], [2.209, -1.052, -0.326], [2.798, -0.145, -1.717], [1.761, 1.086, 0.876], [3.459, 0.971, 0.366], [-0.689, 2.027, -0.401], [-2.294, 2.024, 1.487]],
 "forces": [[0.955, 0.213, -0.765], [-0.969, -0.191, 0.493], [-1.248, -0.268, 2.393], [-0.163, -2.781, -0.203], [1.562, -3.936, 0.034], [1.436, 2.806, -2.782], [-2.031, 0.249, -0.152], [1.344, 0.683, 0.331], [1.078, -1.673, 0.609], [-1.27, -1.172, -0.351], [-0.19, 1.048, -0.003], [3.214, 3.142, -2.505], [-1.153, -0.032, 0.629], [-0.095, 1.692, -0.119], [-0.993, 0.983, 0.697], [-0.749, -0.856, 0.369], [-0.469, -0.124, 0.326], [-0.259, 0.269, -0.067], [-0.098, 0.111, -0.032], [-0.109, 0.546, 0.35], [0.037, 0.443, -0.499], [1.449, -0.03, 0.394], [-1.069, -1.658, 0.621], [-0.212, 0.537, 0.233]],
 "work": [[0.014], [0.009], [0.03], [0.105], [0.165], [0.132], [0.02], [0.019], [0.053], [0.018], [0.001], [0.198], [0.002], [0.016], [-0.016], [0.056], [0.002], [0.007], [-0.003], [0.02], [0.011], [0.045], [0.042], [-0.007]]}

Sum of the work: 0.938 eV. Energy above the relaxed shape: 0.927 eV

C=C(CO/C=C\C#N)c1ccc(F)cc1:

{"atoms": ["C", "C", "C", "O", "C", "C", "C", "N", "C", "C", "C", "C", "F", "C", "C", "H", "H", "H", "H", "H", "H", "H", "H", "H", "H"],
 "positions": [[1.817, -0.842, -0.611], [1.003, -0.318, 0.122], [-0.042, -1.292, 1.153], [0.47, -2.917, 1.065], [-0.018, -3.61, -0.097], [-1.061, -3.382, -0.693], [-1.845, -2.13, -1.006], [-2.472, -1.194, -1.446], [0.313, 0.924, -0.088], [1.223, 1.97, 0.256], [1.089, 3.295, 0.143], [-0.416, 3.787, 0.25], [-0.808, 5.23, 0.406], [-1.279, 2.773, 0.112], [-0.948, 1.375, 0.298], [1.963, -1.935, -0.648], [2.135, -0.314, -1.478], [-1.16, -1.217, 0.894], [0.325, -0.93, 2.26], [0.481, -4.361, 0.158], [-1.352, -3.94, -1.53], [2.43, 1.62, 0.054], [1.849, 3.803, 0.214], [-2.388, 2.907, 0.047], [-1.734, 0.739, -0.074]],
 "relaxed_positions": [[1.704, -0.886, -0.715], [0.747, -0.429, 0.096], [0.041, -1.313, 1.089], [0.464, -2.675, 1.035], [-0.059, -3.509, 0.137], [-0.999, -3.343, -0.811], [-1.729, -2.166, -1.132], [-2.368, -1.244, -1.427], [0.364, 1.001, 0.138], [1.357, 1.983, 0.184], [1.031, 3.333, 0.214], [-0.305, 3.687, 0.2], [-0.63, 4.989, 0.23], [-1.317, 2.747, 0.16], [-0.976, 1.4, 0.134], [2.009, -1.923, -0.701], [2.189, -0.225, -1.417], [-1.042, -1.25, 0.978], [0.29, -0.988, 2.098], [0.389, -4.488, 0.239], [-1.239, -4.216, -1.397], [2.395, 1.683, 0.211], [1.791, 4.099, 0.254], [-2.347, 3.068, 0.139], [-1.762, 0.662, 0.058]],
 "forces": [[5.471, -5.057, -5.649], [-10.7, -0.702, 5.735], [3.513, -0.464, 0.804], [-1.738, 4.344, -1.351], [3.331, 5.78, 7.454], [-7.851, 4.041, -6.363], [-1.026, 2.393, -0.615], [2.392, -3.747, 1.84], [1.436, 3.093, 4.729], [5.459, -1.743, -3.716], [-11.62, -2.27, 1.007], [4.037, 1.887, -0.302], [1.149, -4.237, -0.795], [-3.063, -0.76, 1.411], [-0.614, -0.157, -4.123], [0.433, 0.753, 0.494], [0.779, 0.419, -0.41], [2.055, -0.061, 0.639], [-1.495, -1.354, -2.65], [3.704, -7.383, -0.239], [-0.142, -1.8, -0.701], [-3.225, 1.05, 1.064], [7.324, 5.89, 0.685], [1.195, 0.419, 0.191], [-0.8, -0.335, 0.864]],
 "work": [[0.096], [1.334], [0.125], [0.551], [1.096], [0.211], [-0.064], [0.236], [0.69], [0.488], [0.33], [0.137], [0.683], [0.102], [0.345], [0.001], [0.027], [0.149], [0.28], [0.289], [0.194], [0.173], [0.673], [0.067], [0.081]]}

Sum of the work: 8.293 eV. Energy above the relaxed shape: 9.095 eV

C=Cc1ccc(F)cc1:

{"atoms": ["C", "C", "C", "C", "C", "C", "F", "C", "C", "H", "H", "H", "H", "H", "H", "H"],
 "positions": [[-1.629, -0.63, 2.286], [-0.644, -1.054, 1.487], [-0.082, -0.341, 0.333], [0.953, -0.94, -0.389], [1.53, -0.312, -1.487], [1.055, 0.93, -1.855], [1.602, 1.551, -2.913], [0.002, 1.637, -1.195], [-0.533, 0.918, -0.076], [-2.123, 0.32, 2.145], [-1.963, -1.238, 3.113], [-0.196, -2.02, 1.691], [1.314, -1.913, -0.085], [2.332, -0.769, -2.047], [-0.311, 2.532, -1.492], [-1.333, 1.407, 0.461]],
 "relaxed_positions": [[-1.629, -0.63, 2.286], [-0.644, -1.054, 1.487], [-0.082, -0.341, 0.333], [0.953, -0.94, -0.389], [1.53, -0.312, -1.487], [1.055, 0.93, -1.855], [1.602, 1.551, -2.913], [0.029, 1.56, -1.169], [-0.533, 0.918, -0.076], [-2.123, 0.32, 2.145], [-1.963, -1.238, 3.113], [-0.196, -2.02, 1.691], [1.314, -1.913, -0.085], [2.332, -0.769, -2.047], [-0.311, 2.532, -1.492], [-1.333, 1.407, 0.461]],
 "forces": [[0.038, -0.018, -0.02], [-0.083, 0.072, 0.037], [0.127, 0.142, -0.228], [-0.018, 0.011, 0.007], [-0.198, 0.15, 0.125], [-1.164, 1.438, 0.255], [0.221, -0.113, -0.167], [2.22, -6.423, 2.171], [0.125, 1.381, -1.148], [0.002, 0.001, -0.002], [-0.005, -0.005, 0.0], [0.013, -0.009, -0.01], [0.008, -0.01, -0.001], [-0.01, 0.041, -0.025], [-1.211, 3.42, -1.123], [-0.062, -0.077, 0.129]],
 "work": [[0.0], [0.0], [0.0], [0.0], [0.0], [0.0], [0.0], [0.305], [0.0], [0.0], [0.0], [0.0], [0.0], [0.0], [0.0], [0.0]]}

Sum of the work: 0.305 eV. Energy above the relaxed shape: 0.294 eV

C=C[C@H](SC#N)[S@](C)=O:

{"atoms": ["C", "C", "C", "S", "C", "N", "S", "C", "O", "H", "H", "H", "H", "H", "H", "H"],
 "positions": [[-1.663, -0.21, -1.596], [-1.133, -0.205, -0.354], [-0.051, -1.138, 0.014], [-0.096, -1.7, 1.768], [-0.372, -0.249, 2.603], [-0.559, 0.748, 3.131], [1.657, -0.539, -0.437], [1.528, 1.169, 0.204], [1.575, -0.38, -1.905], [-2.424, 0.529, -1.871], [-1.321, -0.914, -2.325], [-1.53, 0.535, 0.322], [-0.133, -2.058, -0.557], [2.435, 1.611, -0.039], [0.684, 1.68, -0.267], [1.45, 1.101, 1.326]],
 "relaxed_positions": [[-1.664, -0.195, -1.599], [-1.166, -0.204, -0.362], [-0.067, -1.125, 0.026], [-0.078, -1.705, 1.748], [-0.386, -0.255, 2.555], [-0.594, 0.733, 3.132], [1.625, -0.514, -0.449], [1.526, 1.141, 0.232], [1.569, -0.361, -1.918], [-2.42, 0.522, -1.883], [-1.319, -0.891, -2.35], [-1.498, 0.514, 0.376], [-0.113, -2.053, -0.547], [2.466, 1.615, -0.04], [0.697, 1.666, -0.237], [1.422, 1.11, 1.314]],
 "forces": [[0.113, 0.455, 0.932], [-0.919, 0.171, -1.366], [0.029, 0.387, 0.907], [0.049, -0.063, -0.086], [0.377, -1.928, -1.448], [-0.355, 1.838, 1.092], [-0.497, 0.854, -0.189], [-1.503, -1.548, 1.669], [0.212, -0.232, -0.139], [0.343, -0.421, 0.077], [0.033, -0.205, -0.408], [0.358, -0.023, 0.475], [0.096, -0.176, -0.012], [1.597, 0.823, -0.553], [0.178, -0.202, 0.152], [-0.109, 0.27, -1.101]],
 "work": [[0.002], [0.021], [0.008], [0.001], [0.038], [-0.007], [0.02], [0.047], [-0.002], [0.002], [0.003], [0.019], [0.0], [0.027], [0.005], [0.009]]}

Sum of the work: 0.192 eV. Energy above the relaxed shape: 0.190 eV

C#CC[C@H](O)[C@H](C)O:

{"atoms": ["C", "C", "C", "C", "O", "C", "C", "O", "H", "H", "H", "H", "H", "H", "H", "H", "H", "H"],
 "positions": [[1.378, 3.118, 1.076], [0.731, 2.106, 1.195], [0.135, 0.807, 1.212], [0.277, 0.025, -0.075], [-0.105, 0.695, -1.136], [-0.527, -1.281, -0.028], [-0.274, -2.189, -1.163], [-1.948, -0.873, 0.085], [1.88, 4.056, 0.92], [-0.984, 0.913, 1.419], [0.606, 0.244, 2.016], [1.364, -0.192, -0.064], [0.251, 1.565, -1.175], [-0.253, -1.786, 0.832], [-0.38, -1.607, -2.127], [-0.844, -3.028, -1.214], [0.759, -2.452, -1.231], [-2.11, -0.339, -0.642]],
 "relaxed_positions": [[1.367, 3.155, 1.02], [0.802, 2.101, 1.176], [0.12, 0.812, 1.262], [0.309, 0.011, -0.026], [-0.116, 0.758, -1.156], [-0.535, -1.258, -0.019], [-0.232, -2.142, -1.215], [-1.911, -0.924, 0.041], [1.865, 4.087, 0.921], [-0.946, 0.963, 1.429], [0.513, 0.24, 2.103], [1.364, -0.259, -0.13], [0.265, 1.638, -1.088], [-0.324, -1.802, 0.904], [-0.432, -1.601, -2.139], [-0.858, -3.03, -1.183], [0.814, -2.448, -1.216], [-2.066, -0.303, -0.679]],
 "forces": [[0.091, 0.636, -0.247], [0.825, 0.666, -0.514], [-2.628, -0.394, 1.242], [2.242, -1.919, 2.862], [-1.758, 1.06, -3.559], [-1.637, 2.125, -0.595], [1.371, 3.196, -2.673], [1.852, -2.515, 2.153], [-0.229, -0.455, 0.216], [1.404, -0.205, -0.014], [-0.24, -0.171, 0.131], [-0.123, -0.432, -0.548], [0.481, 0.936, 0.14], [0.023, -0.82, 2.138], [-0.363, -0.624, 0.854], [-1.758, -2.234, 0.156], [0.855, -0.413, 0.445], [-0.406, 1.56, -2.186]],
 "work": [[0.018], [0.033], [0.05], [0.119], [0.079], [0.028], [0.173], [0.051], [-0.005], [0.021], [0.017], [0.033], [0.044], [0.083], [0.002], [0.017], [0.026], [0.06]]}

Sum of the work: 0.849 eV. Energy above the relaxed shape: 0.827 eV